Geometry (computed, gas phase, Å, at the energy minimum)

27
C6H13F2N5Si
N -0.7665 1.3218 0.2787
N -1.3185 1.9360 -0.7542
Si 0.9158 -0.9777 0.5875
H 0.0991 -0.3629 2.8200
H -2.6365 3.2676 -1.5657
H -0.6760 4.5320 -1.1184
H 1.3580 -3.3394 0.0417
H 1.5927 -2.3060 -1.3651
H 0.7434 -2.0076 2.8170
H -2.8018 3.0071 0.1855
F -0.2931 -4.1250 -1.7014
C 0.1504 -1.2900 2.2483
C -0.1102 0.3162 -0.3077
F -1.2863 -3.1201 -0.0358
C -0.3964 -2.9271 -1.0585
C -2.1007 3.1723 -0.6267
H -0.8102 4.2599 0.4943
C 2.6620 -0.3548 0.7540
H -0.8367 -2.2144 -1.7519
N -1.3269 4.3450 -0.3692
N -0.2777 0.3511 -1.6591
N -1.0412 1.3845 -1.9191
H 2.6977 0.5401 1.3760
H 3.2953 -1.1116 1.2196
H 3.0875 -0.1098 -0.2192
C 0.9347 -2.4999 -0.5158
H -0.8580 -1.6871 2.1452
SMILES: C[Si](C)(CC(F)F)c1nnn(CN)n1

37
C9H22N4OSi
H -1.9029 -3.1076 1.4510
H 1.7495 -0.0045 0.9705
C 0.2367 -0.3155 -0.5221
H 0.7187 2.7622 -1.8526
C 0.9799 1.7124 -1.7215
C -2.7315 -0.0627 0.4969
H 0.8546 -0.9728 -2.3679
H -0.4281 2.9105 2.4321
H -0.9121 1.2852 -1.0666
Si -1.0783 -0.8865 0.7636
N -0.1550 1.9718 2.1951
H -2.6505 1.0253 0.5285
H 2.4817 2.1380 -0.2637
H 3.7038 0.0096 -0.4666
O -1.4444 1.2703 3.9171
C -0.5062 -0.4200 2.5044
C -1.2129 -2.7425 0.6887
C 2.3978 1.5715 -1.1942
N -1.1643 -0.9830 -2.3292
H -0.2440 -3.2147 0.8553
H -1.1396 -0.2308 -3.0106
H 1.8533 -1.5662 0.1587
N 0.1090 -1.1679 -1.7092
H 3.1039 1.9989 -1.9068
C 2.7186 0.1058 -0.9240
H -3.4119 -0.3516 1.3002
H 0.9160 1.2387 -2.7134
H -1.5749 -3.0624 -0.2875
H 0.5575 -0.6394 2.6158
H -1.3892 -1.8340 -2.8256
H 0.0638 1.7909 1.2204
H -1.0415 -1.0597 3.2065
C -0.7654 1.0016 2.9419
N 0.0413 1.1272 -0.7630
C 1.6654 -0.5029 0.0041
H 2.7696 -0.4408 -1.8700
H -3.1683 -0.3541 -0.4561
SMILES: C[Si](C)(CC(N)=O)[C@]1(NN)CCCCN1